Distorted molecules, computed positions (bohr), relaxed positions (bohr), forces (hartree/bohr, ±0.00018) and work on the way back, half of force times distance (hartree). Atoms in the order of the SMILES, hydrogens last

# C=C(CO)CO/C=C/[SiH3]

Positions:
C1 -3.247 -3.934 1.643
C2 -1.235 -3.856 0.933
C3 0.902 -5.375 0.096
O4 3.419 -5.198 1.951
C5 0.283 -1.088 0.205
O6 -1.684 0.991 0.511
C7 -1.231 3.481 -0.504
C8 0.707 4.248 -1.303
Si9 1.274 7.701 -2.270
H10 -3.673 -6.124 2.335
H11 -4.662 -2.500 1.818
H12 1.618 -5.686 -1.679
H13 -0.114 -7.524 1.048
H14 2.506 -5.312 3.490
H15 0.478 -1.254 -1.750
H16 1.647 -0.454 1.317
H17 -3.092 4.534 0.339
H18 2.370 2.970 -1.648
H19 -1.497 8.978 -1.222
H20 1.694 8.014 -4.473
H21 3.383 8.372 -0.213

Relaxed positions:
C1 -3.218 -4.027 1.688
C2 -0.931 -3.592 0.732
C3 0.961 -5.675 0.368
O4 3.191 -5.289 1.821
C5 -0.020 -1.029 -0.044
O6 -1.917 0.797 0.411
C7 -1.339 3.203 -0.210
C8 0.822 4.097 -1.186
Si9 1.144 7.492 -1.884
H10 -3.775 -5.922 2.213
H11 -4.567 -2.519 1.946
H12 1.603 -5.735 -1.589
H13 0.086 -7.490 0.810
H14 2.711 -5.292 3.571
H15 0.464 -1.042 -2.058
H16 1.696 -0.547 0.999
H17 -2.933 4.420 0.197
H18 2.371 2.811 -1.559
H19 -1.261 8.753 -1.231
H20 1.698 7.928 -4.584
H21 3.208 8.654 -0.408

Forces:
C1 -0.3464 -0.1077 0.1451
C2 0.4237 0.1436 -0.1637
C3 -0.0118 -0.1294 0.1512
O4 -0.0555 0.0088 -0.0554
C5 -0.1536 0.0089 -0.0153
O6 0.0083 -0.0021 -0.0159
C7 -0.2549 -0.1074 0.1548
C8 0.2332 0.0981 -0.1217
Si9 -0.0678 -0.0334 0.2461
H10 -0.0092 0.0509 -0.0204
H11 0.0010 0.0050 0.0072
H12 0.0078 0.0058 -0.0416
H13 0.0374 0.0410 -0.0395
H14 0.0010 -0.0009 0.0167
H15 0.0223 0.0000 -0.0297
H16 0.0716 0.0065 0.0438
H17 0.0490 -0.0171 -0.0354
H18 -0.0195 0.0104 0.0055
H19 0.0434 -0.0128 -0.0207
H20 0.0385 0.0296 -0.1805
H21 -0.0185 0.0022 -0.0305

Work:
C1 0.0033
C2 0.0998
C3 0.0396
O4 0.0095
C5 0.0254
O6 0.0000
C7 0.0514
C8 -0.0011
Si9 0.0554
H10 0.0069
H11 0.0005
H12 -0.0021
H13 0.0091
H14 0.0008
H15 0.0044
H16 -0.0055
H17 0.0074
H18 -0.0006
H19 0.0067
H20 0.0088
H21 0.0049

Sum of the work: 0.3246 hartree. Energy above the relaxed shape: 0.3241 hartree

# C=CC/C=C/O[C@H](Br)C=C

Positions:
C1 -6.043 1.367 1.313
C2 -6.034 -1.185 0.981
C3 -3.844 -2.779 0.467
C4 -1.383 -1.547 0.375
C5 0.168 -1.090 -1.452
O6 2.146 0.042 -1.833
C7 3.316 1.088 0.368
Br8 1.528 4.271 1.373
C9 6.083 1.774 0.020
C10 7.416 1.287 -2.198
H11 -7.842 2.420 1.733
H12 -4.368 2.503 0.983
H13 -7.858 -2.131 1.176
H14 -3.639 -4.604 1.870
H15 -4.022 -3.696 -1.421
H16 -0.793 -0.629 2.176
H17 -0.541 -2.004 -3.419
H18 3.170 -0.115 2.047
H19 7.096 2.503 1.429
H20 6.224 0.455 -3.852
H21 9.300 1.703 -2.345

Relaxed positions:
C1 -6.050 1.321 1.270
C2 -6.089 -1.183 1.029
C3 -3.834 -2.810 0.438
C4 -1.374 -1.417 0.502
C5 0.055 -1.175 -1.554
O6 2.331 0.041 -1.773
C7 3.383 1.070 0.362
Br8 1.598 4.251 1.364
C9 6.078 1.736 -0.056
C10 7.300 1.340 -2.218
H11 -7.757 2.359 1.691
H12 -4.322 2.394 1.047
H13 -7.864 -2.183 1.260
H14 -3.781 -4.366 1.797
H15 -4.096 -3.689 -1.413
H16 -0.842 -0.549 2.275
H17 -0.485 -1.951 -3.362
H18 3.110 -0.130 2.011
H19 7.008 2.581 1.555
H20 6.362 0.505 -3.826
H21 9.266 1.851 -2.399

Forces:
C1 -0.0157 -0.0109 -0.0063
C2 -0.0263 0.0355 0.0179
C3 0.0213 -0.0737 -0.0094
C4 0.0125 0.0389 0.0897
C5 -0.1442 -0.1115 -0.1061
O6 0.1484 0.0841 0.0242
C7 0.0202 0.0147 -0.0013
Br8 0.0027 -0.0071 -0.0021
C9 -0.0158 -0.0468 -0.1147
C10 -0.1110 -0.0174 0.0158
H11 0.0219 -0.0156 -0.0058
H12 0.0000 -0.0023 0.0048
H13 0.0061 -0.0008 0.0004
H14 -0.0127 0.0458 -0.0285
H15 -0.0080 0.0014 0.0091
H16 -0.0091 -0.0080 -0.0061
H17 0.0166 0.0206 0.0396
H18 -0.0084 -0.0009 -0.0086
H19 0.0275 0.0291 0.0635
H20 0.0322 0.0164 0.0300
H21 0.0418 0.0084 -0.0059

Work:
C1 0.0004
C2 0.0012
C3 0.0014
C4 0.0083
C5 0.0183
O6 0.0144
C7 0.0005
Br8 0.0002
C9 0.0053
C10 0.0058
H11 0.0015
H12 0.0003
H13 0.0000
H14 0.0074
H15 0.0003
H16 -0.0004
H17 0.0021
H18 0.0004
H19 0.0039
H20 0.0030
H21 0.0001

Sum of the work: 0.0746 hartree. Energy above the relaxed shape: 0.0745 hartree

# C=CCCC(=C=O)c1ccccc1

Positions:
C1 3.232 0.085 5.032
C2 3.952 1.816 3.351
C3 2.181 3.313 1.737
C4 2.503 2.691 -1.079
C5 1.719 0.017 -1.716
C6 3.525 -1.626 -2.227
O7 5.611 -3.473 -2.852
C8 -0.927 -0.833 -1.648
C9 -2.896 0.921 -1.513
C10 -5.403 0.130 -1.462
C11 -5.998 -2.422 -1.550
C12 -4.051 -4.189 -1.685
C13 -1.552 -3.407 -1.721
H14 1.252 -0.321 5.349
H15 4.596 -0.964 6.129
H16 5.953 2.163 3.071
H17 0.236 2.946 2.318
H18 2.535 5.330 1.996
H19 4.474 2.974 -1.611
H20 1.402 4.010 -2.224
H21 -2.483 2.921 -1.453
H22 -6.891 1.526 -1.354
H23 -7.945 -3.035 -1.506
H24 -4.481 -6.184 -1.741
H25 -0.064 -4.811 -1.792

Relaxed positions:
C1 3.232 0.085 5.032
C2 3.952 1.816 3.351
C3 2.181 3.313 1.737
C4 2.503 2.691 -1.079
C5 1.719 0.017 -1.716
C6 3.525 -1.626 -2.227
O7 5.130 -3.050 -2.700
C8 -0.927 -0.833 -1.648
C9 -2.896 0.921 -1.513
C10 -5.403 0.130 -1.462
C11 -5.998 -2.422 -1.550
C12 -4.051 -4.189 -1.685
C13 -1.552 -3.407 -1.721
H14 1.252 -0.321 5.349
H15 4.596 -0.964 6.129
H16 5.953 2.163 3.071
H17 0.236 2.946 2.318
H18 2.535 5.330 1.996
H19 4.474 2.974 -1.611
H20 1.402 4.010 -2.224
H21 -2.483 2.921 -1.453
H22 -6.891 1.526 -1.354
H23 -7.945 -3.035 -1.506
H24 -4.481 -6.184 -1.741
H25 -0.064 -4.811 -1.792

Forces:
C1 -0.0002 0.0010 -0.0007
C2 0.0005 -0.0008 0.0012
C3 -0.0016 -0.0022 0.0007
C4 0.0020 0.0049 -0.0002
C5 0.0118 -0.0100 -0.0019
C6 0.1409 -0.1223 -0.0425
O7 -0.1491 0.1318 0.0446
C8 -0.0087 -0.0020 0.0005
C9 0.0021 0.0013 -0.0002
C10 -0.0011 0.0009 0.0000
C11 0.0010 -0.0005 -0.0001
C12 -0.0001 0.0008 0.0004
C13 0.0020 -0.0005 0.0001
H14 -0.0002 -0.0001 0.0000
H15 0.0000 -0.0001 -0.0001
H16 0.0001 -0.0001 -0.0002
H17 0.0004 0.0002 0.0001
H18 0.0000 0.0000 -0.0009
H19 -0.0004 -0.0010 -0.0002
H20 -0.0003 -0.0017 -0.0002
H21 -0.0002 -0.0003 0.0000
H22 0.0004 -0.0002 -0.0001
H23 0.0002 0.0003 -0.0001
H24 0.0001 -0.0002 -0.0001
H25 0.0004 0.0007 -0.0002

Work:
C1 0.0000
C2 0.0000
C3 0.0000
C4 0.0000
C5 0.0000
C6 0.0000
O7 0.0671
C8 0.0000
C9 0.0000
C10 0.0000
C11 0.0000
C12 0.0000
C13 0.0000
H14 0.0000
H15 0.0000
H16 0.0000
H17 0.0000
H18 0.0000
H19 0.0000
H20 0.0000
H21 0.0000
H22 0.0000
H23 0.0000
H24 0.0000
H25 0.0000

Sum of the work: 0.0671 hartree. Energy above the relaxed shape: 0.1012 hartree

# CC(=O)[C@H]1CCC[C@@H](O[N+](=O)[O-])C1

Positions:
C1 -5.444 1.059 2.825
C2 -4.528 -0.463 0.780
O3 -5.696 -1.287 -1.063
C4 -1.548 -0.941 0.592
C5 -0.891 -3.345 -0.763
C6 1.871 -3.837 -0.815
C7 3.215 -1.284 -1.938
C8 2.723 0.783 -0.418
O9 4.063 2.936 -1.675
N10 4.058 5.019 -0.124
O11 3.407 5.159 2.102
O12 5.108 6.766 -1.475
C13 -0.212 1.315 -0.420
H14 -7.350 1.735 2.492
H15 -5.486 -0.220 4.557
H16 -4.137 2.773 3.216
H17 -0.773 -1.316 2.681
H18 -1.875 -4.898 -0.027
H19 -1.595 -3.121 -2.745
H20 2.333 -5.397 -1.942
H21 2.695 -4.158 1.039
H22 2.769 -1.191 -3.911
H23 5.370 -1.703 -1.944
H24 3.277 0.718 1.450
H25 -0.711 3.098 0.567
H26 -0.828 1.506 -2.377

Relaxed positions:
C1 -5.406 1.076 2.840
C2 -4.396 -0.454 0.663
O3 -5.756 -1.218 -1.014
C4 -1.574 -0.977 0.656
C5 -0.903 -3.345 -0.838
C6 1.947 -3.750 -0.899
C7 3.312 -1.448 -1.980
C8 2.617 0.880 -0.464
O9 3.931 2.940 -1.702
N10 4.194 5.122 -0.228
O11 3.454 5.053 1.930
O12 5.177 6.824 -1.348
C13 -0.212 1.334 -0.456
H14 -7.327 1.680 2.448
H15 -5.391 -0.095 4.537
H16 -4.208 2.707 3.221
H17 -0.963 -1.192 2.623
H18 -1.848 -4.981 -0.015
H19 -1.637 -3.140 -2.753
H20 2.408 -5.411 -2.023
H21 2.638 -4.114 1.015
H22 2.748 -1.156 -3.944
H23 5.353 -1.710 -1.946
H24 3.331 0.724 1.462
H25 -0.647 3.035 0.622
H26 -0.844 1.622 -2.400

Forces:
C1 -0.0018 0.0257 0.0516
C2 0.0507 -0.0325 -0.0785
O3 -0.0040 0.0144 0.0343
C4 -0.0122 -0.0187 0.0838
C5 -0.0131 0.0181 -0.0397
C6 0.0242 0.0598 0.0004
C7 0.0670 -0.1284 -0.0199
C8 -0.0653 0.0856 -0.0148
O9 -0.0290 -0.0284 0.0432
N10 0.0580 0.0827 -0.0450
O11 0.0029 -0.0202 -0.0416
O12 -0.0371 -0.0348 0.0567
C13 0.0165 0.0194 -0.0106
H14 -0.0013 -0.0002 -0.0009
H15 0.0029 0.0201 -0.0173
H16 -0.0203 -0.0325 -0.0046
H17 -0.0180 0.0131 -0.0340
H18 -0.0172 -0.0214 0.0142
H19 0.0058 -0.0045 0.0120
H20 0.0075 -0.0204 -0.0191
H21 -0.0029 -0.0005 0.0052
H22 -0.0110 0.0115 -0.0084
H23 -0.0319 0.0064 0.0010
H24 0.0204 -0.0062 0.0385
H25 0.0059 -0.0125 -0.0027
H26 0.0032 0.0046 -0.0039

Work:
C1 0.0006
C2 0.0078
O3 0.0015
C4 0.0032
C5 0.0016
C6 0.0035
C7 0.0142
C8 0.0080
O9 0.0013
N10 0.0105
O11 0.0047
O12 0.0013
C13 0.0004
H14 0.0000
H15 0.0016
H16 0.0018
H17 0.0035
H18 0.0007
H19 -0.0001
H20 0.0012
H21 0.0000
H22 0.0005
H23 0.0002
H24 0.0008
H25 0.0005
H26 0.0003

Sum of the work: 0.0694 hartree. Energy above the relaxed shape: 0.0703 hartree

# NC(=O)NBr

Positions:
N1 -2.139 0.588 -0.223
C2 0.051 -0.443 -1.045
O3 0.556 -1.342 -3.840
N4 1.940 -0.835 0.783
Br5 2.130 1.329 3.565
H6 -3.597 0.523 -1.429
H7 -2.472 0.872 1.618
H8 3.646 -0.900 -0.072

Relaxed positions:
N1 -2.139 0.588 -0.223
C2 0.051 -0.443 -1.045
O3 0.440 -1.135 -3.195
N4 1.940 -0.835 0.783
Br5 2.130 1.329 3.565
H6 -3.597 0.523 -1.429
H7 -2.472 0.872 1.618
H8 3.646 -0.900 -0.072

Forces:
N1 0.0199 -0.0152 -0.0244
C2 0.0213 -0.0362 -0.1015
O3 -0.0280 0.0508 0.1579
N4 -0.0145 0.0011 -0.0329
Br5 -0.0014 0.0010 0.0012
H6 -0.0009 0.0008 -0.0021
H7 0.0022 0.0004 0.0029
H8 0.0015 -0.0025 -0.0011

Work:
N1 0.0000
C2 0.0000
O3 0.0578
N4 0.0000
Br5 0.0000
H6 0.0000
H7 0.0000
H8 0.0000

Sum of the work: 0.0578 hartree. Energy above the relaxed shape: 0.0882 hartree

# C=C/C=C/CC(C)=O

Positions:
C1 2.670 2.621 5.516
C2 2.444 2.562 3.056
C3 1.653 0.352 1.499
C4 1.474 0.243 -0.923
C5 0.612 -1.999 -2.452
C6 -1.887 -1.245 -3.798
C7 -4.279 -1.520 -2.213
O8 -1.936 -0.584 -5.901
H9 2.208 0.935 6.652
H10 3.210 4.319 6.444
H11 2.983 4.240 1.903
H12 1.204 -1.224 2.691
H13 1.900 1.968 -2.007
H14 1.953 -2.436 -3.918
H15 0.314 -3.491 -1.193
H16 -4.505 -3.522 -1.778
H17 -5.823 -0.719 -3.247
H18 -4.025 -0.521 -0.389

Relaxed positions:
C1 2.657 2.625 5.509
C2 2.471 2.571 2.988
C3 1.643 0.367 1.575
C4 1.468 0.301 -0.949
C5 0.573 -1.939 -2.432
C6 -1.895 -1.287 -3.755
C7 -4.264 -1.509 -2.197
O8 -1.917 -0.579 -5.931
H9 2.190 0.983 6.634
H10 3.275 4.300 6.494
H11 2.950 4.238 1.897
H12 1.157 -1.304 2.664
H13 1.957 1.973 -2.032
H14 1.941 -2.436 -3.889
H15 0.296 -3.545 -1.169
H16 -4.626 -3.499 -1.800
H17 -5.855 -0.709 -3.216
H18 -4.014 -0.557 -0.388

Forces:
C1 -0.0086 -0.0215 0.0283
C2 0.0037 0.0073 -0.0663
C3 0.0082 0.0144 0.0814
C4 0.0000 0.0135 -0.0675
C5 -0.0102 0.0396 -0.0117
C6 0.0016 -0.0322 0.0727
C7 0.0215 0.0066 0.0126
O8 0.0016 0.0236 -0.0662
H9 0.0033 0.0120 -0.0047
H10 0.0048 0.0071 0.0080
H11 -0.0061 -0.0105 0.0119
H12 -0.0034 -0.0141 0.0007
H13 -0.0005 -0.0084 0.0028
H14 0.0059 -0.0042 -0.0037
H15 -0.0047 -0.0285 0.0157
H16 -0.0050 0.0012 -0.0016
H17 -0.0101 -0.0007 -0.0031
H18 -0.0020 -0.0053 -0.0094

Work:
C1 -0.0001
C2 0.0023
C3 0.0032
C4 0.0013
C5 0.0013
C6 0.0022
C7 0.0003
O8 0.0011
H9 0.0003
H10 0.0003
H11 0.0001
H12 0.0006
H13 -0.0001
H14 -0.0001
H15 0.0010
H16 0.0003
H17 0.0001
H18 0.0001

Sum of the work: 0.0142 hartree. Energy above the relaxed shape: 0.0138 hartree